# Computed reaction thermochemistry (gas phase, 298.15 K, ±0.03 to 0.05 eV)

| reaction | ΔH (eV) |
| --- | --- |
| CC(Nc1ccsc1)n1nccc1SC1CCC(N)(CCl)S1 + O (water) → CC(Nc1ccsc1)n1nccc1SC1CCC(N)(CO)S1 + Cl (hydrogen chloride) | 0.113 |
| CC(Nc1ccsc1)n1nccc1SC1CCC(N)(CCl)S1 + ClCl (chlorine) → CC(Nc1ccsc1)n1nccc1SC1CC(Cl)C(N)(CCl)S1 + Cl (hydrogen chloride) | -1.284 |
| CC(Nc1ccsc1)n1nccc1SC1CCC(N)(CCl)S1 + ClCl (chlorine) → CC(Nc1cscc1Cl)n1nccc1SC1CCC(N)(CCl)S1 + Cl (hydrogen chloride) | -1.208 |
| CC(Nc1ccsc1)n1nccc1SC1CCC(N)(CCl)S1 + ClCl (chlorine) → CC(Nc1ccsc1Cl)n1nccc1SC1CCC(N)(CCl)S1 + Cl (hydrogen chloride) | -1.110 |
| CC(Nc1ccsc1)n1nccc1SC1CCC(N)(CCl)S1 + O[N+](=O)[O-] (nitric acid) → CC(Nc1ccsc1[N+](=O)[O-])n1nccc1SC1CCC(N)(CCl)S1 + O (water) | -1.419 |
| CC(Nc1ccsc1)n1nccc1SC1CCC(N)(CCl)S1 + OO (hydrogen peroxide) → CC(Nc1ccsc1)n1nccc1S(=O)C1CCC(N)(CCl)S1 + O (water) | -2.060 |
| CC(Nc1ccsc1)n1nccc1SC1CCC(N)(CCl)S1 + ClCl (chlorine) → CC(Nc1ccsc1)n1nccc1SC1CCC(N)(C(Cl)Cl)S1 + Cl (hydrogen chloride) | -1.096 |
| CC(Nc1ccsc1)n1nccc1SC1CCC(N)(CCl)S1 + C (methane) → CC (ethane) + NC1(CCl)CCC(Sc2ccnn2CNc2ccsc2)S1 | 0.251 |
| CS(=O)(=O)c1ccc2ccc(O)cc2n1 + O[N+](=O)[O-] (nitric acid) → CS(=O)(=O)c1cc([N+](=O)[O-])c2ccc(O)cc2n1 + O (water) | -0.994 |
| CS(=O)(=O)c1ccc2ccc(O)cc2n1 + O[N+](=O)[O-] (nitric acid) → CS(=O)(=O)c1nc2cc(O)ccc2cc1[N+](=O)[O-] + O (water) | -0.854 |
| CS(=O)(=O)c1ccc2ccc(O)cc2n1 + ClCl (chlorine) → CS(=O)(=O)c1ccc2c(Cl)cc(O)cc2n1 + Cl (hydrogen chloride) | -1.222 |
| CS(=O)(=O)c1ccc2ccc(O)cc2n1 + ClCl (chlorine) → O=S(=O)(CCl)c1ccc2ccc(O)cc2n1 + Cl (hydrogen chloride) | -1.008 |
| CS(=O)(=O)c1ccc2ccc(O)cc2n1 + ClCl (chlorine) → CS(=O)(=O)c1ccc2ccc(O)c(Cl)c2n1 + Cl (hydrogen chloride) | -1.261 |
| CC(C)(C)COC(=O)CC(F)(F)F + ClCl (chlorine) → CC(C)(C)COC(=O)C(Cl)C(F)(F)F + Cl (hydrogen chloride) | -0.935 |
| CC(C)(C)COC(=O)CC(F)(F)F + C (methane) → CC(=O)OCC(C)(C)C + CC(F)(F)F | -0.135 |
| CC(C)(C)COC(=O)CC(F)(F)F + ClCl (chlorine) → CC(C)(CCl)COC(=O)CC(F)(F)F + Cl (hydrogen chloride) | -1.253 |
| CC(C)(C)COC(=O)CC(F)(F)F + C (methane) → CC (ethane) + CC(C)COC(=O)CC(F)(F)F | 0.228 |
| CC(C)(C)COC(=O)CC(F)(F)F + O (water) → CC(C)(C)CO + O=C(O)CC(F)(F)F | 0.234 |
| C=C(C)CC(N)(O)COC + BrBr (bromine) → COCC(N)(O)CC(C)(Br)CBr | -1.159 |
| C=C(C)CC(N)(O)COC + C (methane) → C=C(C)CC + COCC(N)O | 0.324 |
| C=C(C)CC(N)(O)COC + Br (hydrogen bromide) → COCC(N)(O)CC(C)(C)Br | -0.646 |
| C=C(C)CC(N)(O)COC + Cl (hydrogen chloride) → COCC(N)(O)CC(C)(C)Cl | -0.635 |
| C=C(C)CC(N)(O)COC + O (water) → COCC(N)(O)CC(C)(C)O | -0.505 |
| C=C(C)CC(N)(O)COC + [H][H] (hydrogen) → COCC(N)(O)CC(C)C | -1.163 |
| C=C(C)CC(N)(O)COC + C=CC=C (1,3-butadiene) → COCC(N)(O)CC1(C)CC=CCC1 | -1.481 |
| C=C(C)CC(N)(O)COC + Cl (hydrogen chloride) → COCC(N)(O)CC(C)CCl | -0.500 |
| CC(=O)C1CCN(C(F)(F)F)C(=O)C1 + O (water) → CC(O)(O)C1CCN(C(F)(F)F)C(=O)C1 | -0.268 |
| CC(=O)C1CCN(C(F)(F)F)C(=O)C1 + C (methane) → CC (ethane) + O=CC1CCN(C(F)(F)F)C(=O)C1 | 0.438 |
| CC(=O)C1CCN(C(F)(F)F)C(=O)C1 + C#N (hydrogen cyanide) → CC(O)(C#N)C1CCN(C(F)(F)F)C(=O)C1 | -0.486 |
| CC(=O)C1CCN(C(F)(F)F)C(=O)C1 + CN (methylamine) → CN=C(C)C1CCN(C(F)(F)F)C(=O)C1 + O (water) | -0.067 |
| CC(=O)C1CCN(C(F)(F)F)C(=O)C1 + ClCl (chlorine) → CC(=O)C1CC(=O)N(C(F)(F)F)CC1Cl + Cl (hydrogen chloride) | -1.235 |
| CC(=O)C1CCN(C(F)(F)F)C(=O)C1 + NO (hydroxylamine) → CC(=NO)C1CCN(C(F)(F)F)C(=O)C1 + O (water) | -0.521 |
| CC(=O)C1CCN(C(F)(F)F)C(=O)C1 + [H][H] (hydrogen) → CC(O)C1CCN(C(F)(F)F)C(=O)C1 | -0.646 |
| CC(=O)C1CCN(C(F)(F)F)C(=O)C1 + CO (methanol) → COC(C)(O)C1CCN(C(F)(F)F)C(=O)C1 | -0.401 |